# Conformers, calculated (isolated molecules, atoms numbered as in the SMILES, hydrogens last, machine-learned potential, ±0.1 kcal/mol)

## CO[C@@H]1CNC[C@H](C(F)F)C[C@](NO)(OCc2cncs2)C1

conformer: shape | relative energy (kcal/mol)
1: C1-O2-C3-C4 65°; C6-C7-C8-F9 54°; C11-C12-N13-O14 -178°; C12-N13-O14-H37 -116°; C11-C12-O15-C16 -169° | 0.00
2: C1-O2-C3-C4 -148°; C6-C7-C8-F9 62°; C11-C12-N13-O14 -64°; C12-N13-O14-H37 131°; C11-C12-O15-C16 24° | 1.46
3: C1-O2-C3-C4 -72°; C6-C7-C8-F9 -56°; C11-C12-N13-O14 -34°; C12-N13-O14-H37 -113°; C11-C12-O15-C16 -178° | 2.50
4: C1-O2-C3-C4 -83°; C6-C7-C8-F9 -64°; C11-C12-N13-O14 -172°; C12-N13-O14-H37 45°; C11-C12-O15-C16 41°; hydrogen bond O14-H···O15 2.19 Å | 3.42
5: C1-O2-C3-C4 -78°; C6-C7-C8-F9 -70°; C11-C12-N13-O14 -173°; C12-N13-O14-H37 -130°; C11-C12-O15-C16 46° | 3.67

## N#Cc1ccc([C@@H]2COC(=O)[C@@H]2[C@H]2CO2)cc1

1: C5-C6-C7-C8 -153°; C10-C12-C13-C14 100° | 0.00
2: C5-C6-C7-C8 -22°; C10-C12-C13-C14 75° | 2.35
3: C5-C6-C7-C8 44°; C10-C12-C13-C14 -7° | 3.33
4: C5-C6-C7-C8 18°; C10-C12-C13-C14 -161° | 3.39